# Reaction enthalpies from bond strengths, calculated (gas phase, 298.15 K, bond dissociation enthalpies in kJ/mol, ±2 kJ/mol)

O=CCC=CCCO + chloromethane, CCl → CCC=CCC=O + OCCl; broken C-C in O=CCC=CCCO 310.7, C-Cl in chloromethane, CCl 349.7; formed C-C in CCC=CCC=O 314.3, C-Cl in OCCl 348.1; ΔH 660.4 - 662.4 = -2.0 kJ/mol

O=CCC=CCCl + chloromethane, CCl → CC(=O)CC=CCCl + hydrogen chloride, Cl; broken C-H in O=CCC=CCCl 373.6, C-Cl in chloromethane, CCl 349.7; formed C-C in CC(=O)CC=CCCl 354.5, H-Cl in hydrogen chloride, Cl 431.1; ΔH 723.3 - 785.6 = -62.3 kJ/mol